Cross cut from silver chloride, Ag15Cl15, computed

Root-mean-square spreads of the atoms along three axes (Å): as cut 3.7 × 3.7 × 2.6, relaxed 2.9 × 2.1 × 1.9

Energy released: 15.5 eV, ±2%


Cross cut from zinc sulfide, Zn16S16

Root-mean-square spreads of the atoms along three axes (Å): as cut 3.1 × 2.8 × 2.7, relaxed 2.9 × 2.4 × 1.7

Energy released: 25.9 eV, ±2%

As cut (Å):
Zn (-5.38, -0.00, 0.02); S (-4.03, -1.35, -1.35); S (-4.03, 1.36, 1.32); Zn (-2.69, 0.05, -2.68); Zn (-2.70, 2.69, 0.01); S (-1.33, -4.02, -1.33); S (-1.38, 1.35, -6.71); S (-1.34, 1.33, -1.35); S (-1.36, 1.35, 4.02); S (-1.34, 6.71, -1.38); Zn (0.01, -5.35, -0.01); Zn (-0.02, -2.72, -2.73); Zn (-0.00, -0.06, -5.38); Zn (-0.00, 0.03, 0.01); Zn (0.03, 0.02, 5.41); Zn (-0.03, 2.68, -8.09); Zn (-0.04, 2.68, -2.67); Zn (0.01, 2.67, 2.68); Zn (0.01, 5.40, 0.00); Zn (0.00, 8.06, -2.70); S (1.29, -1.30, -1.35); S (1.35, 1.39, -4.02); S (1.35, 1.32, 1.36); S (1.37, 1.32, 6.72); S (1.34, 4.02, -1.33); S (1.37, 6.71, 1.35); Zn (2.66, 0.01, -2.70); Zn (2.68, 2.69, 0.03); S (4.00, 1.34, -1.38); Zn (5.39, -0.01, -0.03); S (6.73, -1.33, -1.33); S (6.71, 1.36, 1.33)

Relaxed (Å):
Zn -2.84 -0.38 0.86
S -3.79 -0.95 -1.07
S -3.47 1.65 1.87
Zn -2.34 0.37 -2.05
Zn -2.27 2.85 0.47
S -2.71 -3.96 -3.53
S -1.65 0.15 -4.23
S -0.69 1.61 -0.91
S -0.13 2.95 3.45
S -1.44 4.93 0.05
Zn -3.17 -3.41 -1.36
Zn -2.22 -1.97 -3.98
Zn 0.36 0.01 -3.14
Zn 0.65 -0.27 0.36
Zn -1.34 1.20 2.71
Zn -1.41 3.55 -3.90
Zn 2.92 2.60 -3.06
Zn 1.84 2.52 2.39
Zn 0.01 4.49 1.72
Zn -0.16 3.81 -1.53
S 1.12 -1.48 -1.55
S 2.27 0.78 -4.14
S 2.53 0.56 1.59
S -0.89 -0.89 1.96
S 1.88 4.45 -2.27
S 2.30 4.71 1.78
Zn 3.01 -0.49 -2.33
Zn 2.94 4.29 -0.30
S 5.15 2.54 -2.37
Zn 4.14 1.07 0.17
S 5.06 -0.08 -1.52
S 4.97 3.20 -0.40


Fish cut from germanium, Ge38H50, heated, 1.5 ps at each temperature

temperature (K),bonds left from before heating,pieces,outcome
300,100%,1,holds its shape
700,100%,1,holds its shape
1100,100%,1,holds its shape
1600,100%,1,holds its shape
2200,98%,1,holds its shape


House cut from lithium fluoride, Li28F28, heated, 1.5 ps at each temperature

| temperature (K) | bonds left from before heating | pieces | outcome |
| --- | --- | --- | --- |
| 300 | 100% | 1 | bends but holds |
| 700 | 100% | 1 | bends but holds |
| 1100 | 56% | 1 | loses its order |
| 1600 | 28% | 1 | loses its order |
| 2200 | 18% | 1 | loses its order |


Ladder cut from germanium, Ge33H48, heated, 1.5 ps at each temperature

| temperature (K) | bonds left from before heating | pieces | outcome |
| --- | --- | --- | --- |
| 300 | 100% | 1 | holds its shape |
| 700 | 100% | 1 | holds its shape |
| 1100 | 100% | 1 | holds its shape |
| 1600 | 100% | 1 | holds its shape |
| 2200 | 97% | 1 | holds its shape |


Rocket cut from magnesium oxide, Mg20O20, heated, 1.5 ps at each temperature

temperature (K): 300, 700, 1100, 1600, 2200
bonds left from before heating: 98%, 98%, 91%, 75%, 65%
pieces: 1, 1, 1, 1, 1
outcome: holds its shape, holds its shape, bends but holds, rearranges, loses its order